# Tautomeric equilibria (calculated, gas phase, 298.15 K, ±0.9 kcal/mol)

tautomer A: tautomer B; ΔH (A to B) (kcal/mol); ΔG (A to B) (kcal/mol); B at equilibrium (%)
CSc1cnoc1NC(=O)c1cc(C)cc2nncnc12: CSc1c[nH]oc1=NC(=O)c1cc(C)cc2nncnc12; 24.8; 24.3; <1
CSc1cnoc1NC(=O)c1cc(C)cc2nncnc12: CSc1cnoc1N=C(O)c1cc(C)cc2nncnc12; 8.9; 9.0; <1
CSc1cnoc1NC(=O)c1cc(C)cc2nncnc12: CSC1C=NOC1=NC(=O)c1cc(C)cc2nncnc12; 18.3; 18.3; <1